# Calculated torsional energies (isolated molecules, the rest relaxed at each angle, atoms numbered as in the SMILES, hydrogens last, from a machine-learned potential, ±0.4 kJ/mol)

## CC(=O)O[C@@H]1CCO1

C2-O4-C5-C6 angle (degrees): torsional energy (kJ/mol)
- 0: 25.1
- 15: 15.6
- 30: 7.8
- 45: 3.4
- 60: 5.1
- 75: 13.1
- 90: 24.8
- 105: 35.5
- 120: 36.0
- 135: 24.1
- 150: 11.9
- 165: 3.4
- 180: 0.0
- 195: 0.1
- 210: 1.6
- 225: 3.1
- 240: 3.6
- 255: 2.8
- 270: 1.2
- 285: 0.9
- 300: 4.2
- 315: 10.3
- 330: 17.2
- 345: 22.7

## C1=N[C@@H]1c1cccs1

N2-C3-C4-C5 angle (degrees): torsional energy (kJ/mol)
- 0: 4.2
- 15: 6.4
- 30: 8.4
- 45: 9.6
- 60: 9.8
- 75: 8.7
- 90: 6.8
- 105: 4.4
- 120: 1.9
- 135: 0.2
- 150: 0.0
- 165: 1.8
- 180: 5.0
- 195: 8.2
- 210: 10.1
- 225: 10.4
- 240: 9.6
- 255: 8.1
- 270: 6.2
- 285: 4.4
- 300: 2.8
- 315: 1.8
- 330: 1.6
- 345: 2.5

## C=NCc1ccccc1

- 0: 1.0
- 15: 0.7
- 30: 0.3
- 45: 0.0
- 60: 0.1
- 75: 0.6
- 90: 1.0
- 105: 0.6
- 120: 0.1
- 135: 0.0
- 150: 0.3
- 165: 0.7
- 180: 0.9
- 195: 0.7
- 210: 0.3
- 225: 0.0
- 240: 0.1
- 255: 0.6
- 270: 1.0
- 285: 0.6
- 300: 0.1
- 315: 0.0
- 330: 0.3
- 345: 0.7